**Conformers of Nc1ccc(CC(=O)CCC(=O)O)cc1, computed (gas phase, atoms numbered as in the SMILES, hydrogens last, ±0.1 kcal/mol)**

| conformer | shape | energy above the lowest (kcal/mol) |
| --- | --- | --- |
| 1 | H16-N1-C2-C3 27°; C4-C5-C6-C7 109°; C5-C6-C7-O8 124°; C6-C7-C9-C10 -154°; C7-C9-C10-C11 66° | 0.00 |
| 2 | H16-N1-C2-C3 27°; C4-C5-C6-C7 109°; C5-C6-C7-O8 107°; C6-C7-C9-C10 -177°; C7-C9-C10-C11 68° | 0.19 |
| 3 | H16-N1-C2-C3 -157°; C4-C5-C6-C7 115°; C5-C6-C7-O8 100°; C6-C7-C9-C10 167°; C7-C9-C10-C11 171° | 0.94 |
| 4 | H16-N1-C2-C3 27°; C4-C5-C6-C7 -75°; C5-C6-C7-O8 10°; C6-C7-C9-C10 -149°; C7-C9-C10-C11 66° | 1.08 |
| 5 | H16-N1-C2-C3 156°; C4-C5-C6-C7 109°; C5-C6-C7-O8 14°; C6-C7-C9-C10 -154°; C7-C9-C10-C11 67° | 1.18 |